## Calculated enthalpies of homolysis (isolated molecules, 298.15 K, from a machine-learned potential, ±1.8 kJ/mol)

### O=C(F)CS

bond  radicals formed                       enthalpy of homolysis (kJ/mol)
C-F   O=[C]CS + fluorine atom, [F]          500
C-C   O=[C]F + [CH2]S                       365
C-S   [CH2]C(=O)F + sulfanyl radical, [SH]  284
C-H   O=C(F)[CH]S + hydrogen atom, [H]      348
S-H   O=C(F)C[S] + hydrogen atom, [H]       368

### O=C(F)Cc1cccs1

bond  radicals formed                         enthalpy of homolysis (kJ/mol)
C-F   O=[C]Cc1cccs1 + fluorine atom, [F]      505
C-C   O=[C]F + [CH2]c1cccs1                   333
C-C   [CH2]C(=O)F + [c]1cccs1                 427
C-H   O=C(F)[CH]c1cccs1 + hydrogen atom, [H]  332
C-H   O=C(F)Cc1[c]ccs1 + hydrogen atom, [H]   484
C-H   O=C(F)Cc1c[c]cs1 + hydrogen atom, [H]   484
C-H   O=C(F)Cc1cc[c]s1 + hydrogen atom, [H]   493

### C#CCCC(N)=O

bond  radicals formed                      enthalpy of homolysis (kJ/mol)
C-C   [C]#C + [CH2]CC(N)=O                 524
C-C   C#C[CH2] + [CH2]C(N)=O               316
C-C   C#CC[CH2] + N[C]=O                   369
C-N   C#CCC[C]=O + amino radical, [NH2]    413
C-H   [C]#CCCC(N)=O + hydrogen atom, [H]   557
C-H   C#C[CH]CC(N)=O + hydrogen atom, [H]  373
C-H   C#CC[CH]C(N)=O + hydrogen atom, [H]  399
N-H   C#CCCC([NH])=O + hydrogen atom, [H]  470